# Molecules in contact (calculated, gas phase, best geometry found, against the relaxed molecules far apart, machine-learned potential, ±0.4 kJ/mol)

pair                                            energy gained on contact (kJ/mol)
fluoride ([F-]) with tetrahydrofuran (C1CCOC1)  68